# Reaction thermochemistry (computed, gas phase, 298.15 K, machine-learned potential, ±3 kJ/mol)

| reaction | type | reaction enthalpy (kJ/mol) | Gibbs energy of reaction (kJ/mol) |
| --- | --- | --- | --- |
| CC(C)CC=CC1CC1 + hydrogen ([H][H]) → CCCC=CCC(C)C | opening of the three-membered ring with hydrogen | -148 | -115 |
| CC(C)CC=CC1CC1 + water (O) → CC(C)CC(O)CC1CC1 | addition of water to the C=C bond | -40 | 9 |
| CC(C)CC=CC1CC1 + hydrogen bromide (Br) → CC(C)CCC(Br)C1CC1 | addition of hydrogen bromide to the C=C bond | -70 | -23 |
| CC(C)CC=CC1CC1 + hydrogen chloride (Cl) → CC(C)CC(Cl)CC1CC1 | addition of hydrogen chloride to the C=C bond | -63 | -16 |
| CC(C)CC=CC1CC1 + methane (C) → ethane (CC) + CCCC=CC1CC1 | exchange of groups with methane | 23 | 19 |
| CC(C)CC=CC1CC1 + hydrogen chloride (Cl) → CC(C)CCC(Cl)C1CC1 | addition of hydrogen chloride to the C=C bond | -61 | -14 |
| CC(C)CC=CC1CC1 + chlorine (ClCl) → CC(C)CC=CC1CC1Cl + hydrogen chloride (Cl) | chlorination of a saturated carbon | -116 | -113 |
| CC(C)CC=CC1CC1 + 1,3-butadiene (C=CC=C) → CC(C)CC1CC=CCC1C1CC1 | Diels-Alder reaction with 1,3-butadiene | -155 | -89 |